Conformers, computed (isolated molecules, atoms numbered as in the SMILES, hydrogens last, from a machine-learned potential, ±0.1 kcal/mol):

NC(=O)/C=C/c1cccc(CCO)c1:

conformer: shape | ΔE (kcal/mol)
1: H15-N1-C2-O3 -169°; N1-C2-C4-C5 -178°; C4-C5-C6-C7 8°; C9-C10-C11-C12 -93°; C10-C11-C12-O13 63° | 0.00
2: H15-N1-C2-O3 6°; N1-C2-C4-C5 179°; C4-C5-C6-C7 176°; C9-C10-C11-C12 -94°; C10-C11-C12-O13 62° | 0.10
3: H15-N1-C2-O3 -8°; N1-C2-C4-C5 -178°; C4-C5-C6-C7 -171°; C9-C10-C11-C12 -91°; C10-C11-C12-O13 62° | 0.12
4: H15-N1-C2-O3 172°; N1-C2-C4-C5 -180°; C4-C5-C6-C7 179°; C9-C10-C11-C12 -91°; C10-C11-C12-O13 180° | 1.09
5: H15-N1-C2-O3 170°; N1-C2-C4-C5 179°; C4-C5-C6-C7 -5°; C9-C10-C11-C12 -91°; C10-C11-C12-O13 -177° | 1.31

NC(=O)/C=C\c1cccc(CCO)c1:

1: H15-N1-C2-O3 -170°; N1-C2-C4-C5 -149°; C4-C5-C6-C7 -139°; C9-C10-C11-C12 101°; C10-C11-C12-O13 69°; hydrogen bond O13-H···O3 1.97 Å | 0.00
2: H15-N1-C2-O3 -8°; N1-C2-C4-C5 -157°; C4-C5-C6-C7 -138°; C9-C10-C11-C12 101°; C10-C11-C12-O13 69°; hydrogen bond O13-H···O3 1.98 Å | 0.02
3: H15-N1-C2-O3 -172°; N1-C2-C4-C5 -59°; C4-C5-C6-C7 143°; C9-C10-C11-C12 -103°; C10-C11-C12-O13 61° | 2.23
4: H15-N1-C2-O3 10°; N1-C2-C4-C5 54°; C4-C5-C6-C7 -142°; C9-C10-C11-C12 -91°; C10-C11-C12-O13 63° | 2.37
5: H15-N1-C2-O3 -11°; N1-C2-C4-C5 -52°; C4-C5-C6-C7 -40°; C9-C10-C11-C12 -92°; C10-C11-C12-O13 62° | 2.63

CC(C)c1ccc(C2CC2)o1:

1: C1-C2-C4-C5 120°; C6-C7-C8-C9 90° | 0.00
2: C1-C2-C4-C5 -118°; C6-C7-C8-C9 91° | 0.27
3: C1-C2-C4-C5 -118°; C6-C7-C8-C9 36° | 1.25
4: C1-C2-C4-C5 62°; C6-C7-C8-C9 34° | 2.54